Calculated positions (Å) and forces (eV/Å, ±0.009), one bond to hydrogen stretched or pressed. Atoms in the order of the SMILES, hydrogens last

molecule                       bond     relaxed length (Å)  length (Å)  force on H, away from its neighbour (eV/Å)  energy above the relaxed shape (eV)
O=C(O)[C@@H]1C=CCC[C@@H]1Br    C9–H19   1.085               0.998       3.796                                       0.151
CC(=O)CC1COOC1                 C1–H10   1.090               0.959       6.404                                       0.369
O=CC[C@@H](Cc1cccs1)B(O)O      C3–H15   1.096               1.206       -2.521                                      0.154
NC/C=C\C=C/c1ccc(C(F)(F)F)cc1  C15–H27  1.081               0.951       6.667                                       0.379

O=C(O)[C@@H]1C=CCC[C@@H]1Br

{"atoms": ["O", "C", "O", "C", "C", "C", "C", "C", "C", "Br", "H", "H", "H", "H", "H", "H", "H", "H", "H"],
 "positions": [[2.644, 1.507, -0.334], [1.71, 1.111, -0.974], [1.752, 0.953, -2.314], [0.34, 0.77, -0.432], [0.265, 0.948, 1.057], [-0.478, 0.167, 1.84], [-1.297, -0.983, 1.335], [-1.433, -0.97, -0.183], [-0.132, -0.612, -0.876], [1.231, -1.963, -0.472], [2.653, 1.171, -2.583], [-0.34, 1.481, -0.921], [0.858, 1.747, 1.478], [-0.474, 0.343, 2.908], [-0.83, -1.917, 1.658], [-2.287, -0.963, 1.792], [-1.796, -1.929, -0.547], [-2.162, -0.208, -0.477], [-0.215, -0.651, -1.87]],
 "forces": [[0.02, 0.014, 0.007], [-0.025, -0.014, 0.01], [0.022, -0.006, -0.005], [-0.02, -0.02, 0.074], [0.002, 0.026, -0.018], [0.006, -0.009, -0.01], [-0.003, -0.012, -0.014], [0.023, 0.013, 0.087], [0.318, 0.198, 3.655], [0.008, -0.011, 0.003], [-0.024, -0.006, -0.005], [0.002, 0.004, 0.0], [0.004, 0.006, 0.009], [-0.002, -0.003, -0.002], [-0.003, 0.007, 0.0], [-0.011, 0.002, 0.004], [-0.009, -0.012, -0.01], [-0.011, 0.007, -0.006], [-0.297, -0.186, -3.78]]}

CC(=O)CC1COOC1

{"atoms": ["C", "C", "O", "C", "C", "C", "O", "O", "C", "H", "H", "H", "H", "H", "H", "H", "H", "H", "H"],
 "positions": [[-1.65, -1.796, -1.656], [-0.424, -1.269, -0.956], [0.562, -1.952, -0.785], [-0.484, 0.165, -0.477], [0.805, 0.633, 0.174], [0.707, 2.057, 0.73], [0.475, 1.89, 2.121], [1.433, 0.841, 2.438], [1.127, -0.147, 1.46], [-2.421, -1.692, -1.095], [-1.832, -1.221, -2.563], [-1.511, -2.843, -1.907], [-0.746, 0.795, -1.333], [-1.318, 0.255, 0.228], [1.622, 0.551, -0.539], [-0.142, 2.621, 0.347], [1.631, 2.616, 0.574], [0.268, -0.738, 1.785], [2.002, -0.782, 1.377]],
 "forces": [[4.903, -0.681, -3.555], [0.042, -0.043, -0.1], [0.04, 0.008, 0.022], [-0.021, 0.03, -0.019], [-0.011, 0.0, 0.018], [0.025, 0.003, -0.001], [0.006, -0.013, 0.004], [-0.004, 0.009, 0.001], [-0.025, 0.02, -0.015], [-5.145, 0.693, 3.75], [0.091, -0.01, -0.072], [0.075, 0.028, -0.057], [0.013, -0.025, 0.022], [0.001, -0.003, -0.003], [0.011, -0.001, -0.002], [-0.012, 0.007, -0.003], [-0.009, -0.007, 0.003], [0.001, 0.002, 0.005], [0.02, -0.015, 0.001]]}

O=CC[C@@H](Cc1cccs1)B(O)O

{"atoms": ["O", "C", "C", "C", "C", "C", "C", "C", "C", "S", "B", "O", "O", "H", "H", "H", "H", "H", "H", "H", "H", "H", "H", "H"],
 "positions": [[-2.93, -1.802, 1.073], [-3.336, -0.708, 0.757], [-2.472, 0.37, 0.169], [-1.008, -0.033, 0.068], [-0.208, 1.048, -0.684], [1.22, 0.649, -0.914], [1.695, -0.442, -1.595], [3.114, -0.541, -1.567], [3.693, 0.476, -0.864], [2.516, 1.548, -0.24], [-0.385, -0.326, 1.499], [0.745, -1.058, 1.7], [-0.981, 0.246, 2.584], [-4.402, -0.452, 0.888], [-2.937, 0.649, -0.908], [-2.597, 1.261, 0.791], [-0.95, -0.954, -0.519], [-0.24, 1.986, -0.126], [-0.685, 1.246, -1.648], [1.051, -1.145, -2.105], [3.676, -1.326, -2.05], [4.74, 0.651, -0.686], [1.154, -1.346, 0.882], [-0.517, 0.028, 3.396]],
 "forces": [[0.018, 0.032, -0.014], [-0.066, 0.006, -0.094], [-0.789, 0.459, -1.99], [-0.066, 0.05, -0.081], [0.007, 0.007, -0.006], [0.005, -0.026, -0.021], [-0.023, 0.008, 0.013], [0.009, -0.018, -0.018], [0.035, 0.004, 0.009], [-0.006, 0.019, 0.007], [-0.03, 0.026, 0.023], [0.007, -0.015, -0.023], [0.009, -0.001, -0.004], [0.009, 0.007, 0.004], [0.94, -0.578, 2.267], [-0.039, 0.032, -0.099], [0.003, -0.014, -0.006], [-0.002, 0.004, 0.002], [-0.006, -0.011, 0.014], [0.005, 0.004, 0.003], [-0.003, 0.006, 0.004], [-0.013, -0.003, -0.003], [-0.003, 0.003, 0.016], [-0.003, -0.002, -0.003]]}

NC/C=C\C=C/c1ccc(C(F)(F)F)cc1

{"atoms": ["N", "C", "C", "C", "C", "C", "C", "C", "C", "C", "C", "F", "F", "F", "C", "C", "H", "H", "H", "H", "H", "H", "H", "H", "H", "H", "H", "H"],
 "positions": [[4.71, 0.548, 2.57], [3.269, 0.738, 2.741], [2.646, 1.009, 1.409], [1.601, 0.369, 0.858], [0.9, -0.766, 1.435], [-0.239, -1.315, 0.969], [-1.071, -0.821, -0.137], [-1.67, -1.741, -1.003], [-2.469, -1.319, -2.057], [-2.696, 0.038, -2.245], [-3.535, 0.526, -3.386], [-4.244, -0.456, -3.95], [-4.401, 1.471, -2.997], [-2.784, 1.072, -4.354], [-2.131, 0.969, -1.378], [-1.327, 0.541, -0.332], [4.888, -0.301, 2.049], [5.162, 0.445, 3.468], [3.13, 1.619, 3.373], [2.768, -0.093, 3.244], [3.118, 1.806, 0.846], [1.268, 0.7, -0.117], [1.364, -1.257, 2.281], [-0.584, -2.231, 1.435], [-1.501, -2.798, -0.85], [-2.918, -2.041, -2.723], [-2.309, 1.896, -1.495], [-0.919, 1.264, 0.358]],
 "forces": [[0.019, -0.024, 0.008], [-0.019, 0.044, 0.006], [0.005, -0.009, 0.007], [0.01, 0.005, 0.021], [0.002, -0.028, 0.002], [-0.008, 0.015, -0.013], [0.013, -0.035, 0.016], [0.002, 0.063, 0.019], [-0.025, -0.028, -0.044], [0.037, -0.083, 0.047], [-0.011, -0.042, 0.006], [0.0, 0.003, -0.001], [0.005, 0.017, 0.019], [0.021, 0.012, -0.017], [1.191, -6.293, 0.781], [0.0, -0.101, -0.009], [-0.003, 0.019, 0.007], [-0.01, 0.001, -0.016], [0.004, -0.025, -0.012], [0.0, -0.007, 0.001], [-0.001, 0.002, 0.003], [-0.006, 0.004, -0.019], [-0.002, 0.011, -0.007], [0.005, 0.0, 0.005], [0.006, -0.032, 0.001], [0.005, 0.005, 0.012], [-1.238, 6.5, -0.815], [-0.004, 0.006, -0.007]]}